**Computed isomers of C5H10FNO (gas phase, 298.15 K, ±1.5 kJ/mol)**

isomer                  enthalpy above the lowest of these (kJ/mol)
NC[C@@H]1C[C@@H](F)CO1  0.0
ONC1(F)CCCC1            82.1